Calculated enthalpies of isomers (isolated molecules, 298.15 K, ±0.012 eV)

C8H13OPS

isomer	enthalpy above the lowest of these (eV)
C=C[C@@H](C=O)S/C=C/P(C)C	1.386
C=C[C@@H](S/C=C/C=O)P(C)C	1.166
CP(C)C[C@@H](O)c1cccs1	0.000

C9H10F3OPS

isomer	enthalpy above the lowest of these (eV)
C[S@@](=O)[P@@H]Cc1ccc(C(F)(F)F)cc1	0.036
C[S@@](=O)[P@H]Cc1ccc(C(F)(F)F)cc1	0.000

C13H13F3O2

isomer	enthalpy above the lowest of these (eV)
CC#CC[C@@H](O)[C@H](O)c1ccc(C(F)(F)F)cc1	0.001
CC#CC[C@@H](O)[C@@H](O)c1ccc(C(F)(F)F)cc1	0.000